Conformers, calculated (gas phase, atoms numbered as in the SMILES, hydrogens last, machine-learned potential, ±0.1 kcal/mol):

COC(=O)c1ccc(C=O)[nH]1

| conformer | shape | ΔE (kcal/mol) |
| --- | --- | --- |
| 1 | C1-O2-C3-O4 0°; O2-C3-C5-C6 0°; C7-C8-C9-O10 -180° | 0.00 |
| 2 | C1-O2-C3-O4 0°; O2-C3-C5-C6 -180°; C7-C8-C9-O10 180° | 0.69 |
| 3 | C1-O2-C3-O4 0°; O2-C3-C5-C6 0°; C7-C8-C9-O10 0° | 2.81 |
| 4 | C1-O2-C3-O4 0°; O2-C3-C5-C6 180°; C7-C8-C9-O10 0° | 4.03 |

O=C1C[C@H](c2ccccc2)CCN1C(F)(F)F

| conformer | shape | ΔE (kcal/mol) |
| --- | --- | --- |
| 1 | C3-C4-C5-C6 -64°; C12-N13-C14-F15 -30° | 0.00 |
| 2 | C3-C4-C5-C6 137°; C12-N13-C14-F15 148° | 2.22 |
| 3 | C3-C4-C5-C6 119°; C12-N13-C14-F15 -86° | 2.23 |
| 4 | C3-C4-C5-C6 -55°; C12-N13-C14-F15 -90° | 2.32 |